# Enthalpies of homolysis of C#CCNC(=S)NCF, calculated (isolated molecules, 298.15 K, ±2 kJ/mol)

{"bond": "C-N", "radicals_formed": "C#C[CH2] + [NH]C(=S)NCF", "enthalpy_of_homolysis_kj_per_mol": 284}
{"bond": "C-H", "radicals_formed": "C#C[CH]NC(=S)NCF + [H] (hydrogen atom)", "enthalpy_of_homolysis_kj_per_mol": 348}
{"bond": "C-N", "radicals_formed": "C#CCNC([NH])=S + [CH2]F", "enthalpy_of_homolysis_kj_per_mol": 360}
{"bond": "C-N", "radicals_formed": "C#CCN[C]=S + [NH]CF", "enthalpy_of_homolysis_kj_per_mol": 375}
{"bond": "C-N", "radicals_formed": "C#CC[NH] + FCN[C]=S", "enthalpy_of_homolysis_kj_per_mol": 389}
{"bond": "N-H", "radicals_formed": "C#CC[N]C(=S)NCF + [H] (hydrogen atom)", "enthalpy_of_homolysis_kj_per_mol": 413}
{"bond": "C-H", "radicals_formed": "C#CCNC(=S)N[CH]F + [H] (hydrogen atom)", "enthalpy_of_homolysis_kj_per_mol": 416}
{"bond": "N-H", "radicals_formed": "C#CCNC(=S)[N]CF + [H] (hydrogen atom)", "enthalpy_of_homolysis_kj_per_mol": 418}
{"bond": "C-F", "radicals_formed": "C#CCNC(=S)N[CH2] + [F] (fluorine atom)", "enthalpy_of_homolysis_kj_per_mol": 453}
{"bond": "C-C", "radicals_formed": "[C]#C + [CH2]NC(=S)NCF", "enthalpy_of_homolysis_kj_per_mol": 488}
{"bond": "C-H", "radicals_formed": "[C]#CCNC(=S)NCF + [H] (hydrogen atom)", "enthalpy_of_homolysis_kj_per_mol": 560}